**Bonds broken and formed, computed (isolated molecules, 298.15 K, bond dissociation enthalpies in kcal/mol, ±0.5 kcal/mol)**

C#CCC(C#N)C(=O)OC + hydrogen peroxide (OO) -> COC(=O)C(O)C#N + hydroxymethylacetylene (C#CCO): ΔH -45.6 kcal/mol
  broken: C-C in C#CCC(C#N)C(=O)OC 67.4, O-O in hydrogen peroxide (OO) 50.1
  formed: C-O in COC(=O)C(O)C#N 82.5, C-O in hydroxymethylacetylene (C#CCO) 80.6